Computed geometry of CC(=O)c1cc(C(=O)[C@H]2[C@H](Cl)CN[C@H]2C#N)c2ocnc2c1, C15H12ClN3O3 (gas phase, Å, at the energy minimum):

34
CC(=O)c1cc(C(=O)[C@H]2[C@H](Cl)CN[C@H]2C#N)c2ocnc2c1 C15H12ClN3O3
O -1.387 0.656 -1.476
H 0.704 4.501 -0.171
H -0.798 4.520 0.744
C -2.231 -1.904 -1.822
C 0.597 -0.395 1.389
H 2.029 1.953 3.400
C 0.048 1.762 0.635
C 1.349 0.141 2.434
C 0.134 -2.365 -1.488
O 1.493 4.266 2.804
H 1.700 -2.988 2.802
H -2.084 -2.635 -3.888
C -0.890 -0.120 -0.685
H -0.456 2.391 -0.084
H 0.464 -3.174 -0.840
C 0.902 3.807 1.849
C 0.275 4.701 0.811
C 1.496 -1.959 2.562
H -1.188 -1.146 -3.518
C 1.284 -1.467 -1.678
C -1.099 -1.620 -0.835
N -0.308 -2.897 -2.780
C -1.493 -2.122 -3.136
H -1.301 -2.049 0.143
H -0.585 -3.860 -2.642
H -2.977 -1.119 -1.850
N 1.910 -0.911 3.168
C 1.454 1.510 2.601
H 0.454 5.734 1.088
N 2.176 -0.740 -1.795
Cl -3.070 -3.419 -1.345
C 0.789 2.322 1.679
O 0.690 -1.756 1.468
C -0.080 0.383 0.457

Rotational constants (GHz): 0.474, 0.165, 0.146